**Geometry and vibrations, calculated (isolated molecules, Å, at the energy minimum)**

C1CC[C@@H]2N[C@@H]3CCC[C@@H]3[C@@H]2C1, C11H19N

Harmonic vibrations (cm^-1): 62, 128, 178, 208, 252, 302, 329, 382, 414, 446, 470, 518, 588, 598, 636, 698, 772, 800, 814, 856, 876, 880, 898, 914, 933, 942, 945, 983, 1024, 1030, 1035, 1063, 1067, 1089, 1102, 1124, 1140, 1146, 1170, 1184, 1199, 1222, 1242, 1261, 1268, 1291, 1308, 1314, 1321, 1329, 1342, 1346, 1359, 1365, 1368, 1381, 1389, 1396, 1406, 1416, 1444, 1484, 1486, 1493, 1496, 1498, 1505, 1515, 2922, 2980, 3009, 3019, 3032, 3034, 3038, 3039, 3046, 3057, 3061, 3063, 3072, 3081, 3088, 3095, 3101, 3112, 3535
Zero-point energy: 759 kJ/mol
Entropy at 298.15 K (vibrations below 60 cm^-1 counted as 60): 404.4 J/(mol K)
Rotational constants (GHz): 1.875, 0.715, 0.629

31
C11H19N
C 1.171 -1.904 -1.797
H -1.493 2.237 -0.421
C -0.444 0.954 2.231
H -0.887 -2.328 -2.237
H 0.723 -1.652 1.618
H 0.480 -3.265 -0.281
C -0.225 -1.458 -2.209
H 0.463 0.382 2.419
C -0.072 2.429 2.036
H 1.861 -1.063 -1.876
H 0.479 3.484 0.182
H 1.525 -2.683 -2.475
C 0.400 2.474 0.583
H -2.170 0.576 0.988
H 1.410 -0.472 0.512
C -0.702 -0.803 0.242
H -1.423 -1.583 0.496
H -0.303 1.327 -2.162
C -0.633 1.614 -0.143
H 1.376 1.994 0.491
H -1.111 0.795 3.077
N -0.132 0.849 -1.287
C -1.084 0.542 0.895
H -0.219 -1.038 -3.218
H -1.893 -0.330 -1.478
H 0.679 2.776 2.744
H 2.148 -2.758 -0.069
C -0.822 -0.444 -1.245
C 0.701 -1.301 0.584
C 1.157 -2.407 -0.360
H -0.957 3.058 2.158

C1CC[C@@H]2N[C@@H]3CCC[C@@H]3[C@H]2C1, C11H19N

Harmonic vibrations (cm^-1): 80, 108, 194, 217, 239, 303, 332, 375, 427, 442, 471, 492, 566, 577, 618, 746, 804, 809, 840, 852, 860, 872, 898, 914, 921, 953, 958, 963, 999, 1039, 1057, 1066, 1074, 1080, 1104, 1113, 1140, 1173, 1179, 1198, 1200, 1230, 1239, 1257, 1265, 1285, 1295, 1311, 1314, 1325, 1336, 1347, 1348, 1359, 1367, 1375, 1376, 1382, 1412, 1415, 1463, 1489, 1490, 1492, 1495, 1496, 1506, 1511, 2963, 2980, 3012, 3014, 3018, 3025, 3034, 3037, 3044, 3052, 3066, 3070, 3075, 3080, 3084, 3085, 3094, 3105, 3462
Zero-point energy: 758 kJ/mol
Entropy at 298.15 K (vibrations below 60 cm^-1 counted as 60): 403.9 J/(mol K)
Rotational constants (GHz): 1.918, 0.688, 0.573

31
C11H19N
H -1.260 0.765 1.396
N -1.658 -0.787 0.090
C 0.708 -0.073 3.016
H 2.216 1.544 0.318
H 2.502 1.103 2.777
H -2.492 0.758 -1.041
H 0.005 -1.103 -3.825
C -0.268 -0.934 2.207
H -2.145 -0.131 -3.191
H 1.499 0.544 -2.326
C -0.155 -0.840 -2.780
H 0.241 -1.837 1.851
C -1.635 -0.705 -2.415
H 0.156 0.771 3.442
C 0.423 0.334 0.155
H 0.133 1.253 -3.182
C 1.370 1.228 0.932
C -0.743 -0.128 1.020
H 2.479 -0.375 1.834
H 0.840 2.134 1.241
H -0.447 1.951 -0.980
H 1.104 -0.644 3.856
C 1.861 0.465 2.166
C -1.638 0.084 -1.105
H 0.315 -1.618 -2.173
H -1.250 -1.683 -0.162
C 0.411 0.532 -2.411
H -2.157 -1.657 -2.315
H 0.974 -0.574 -0.132
H -1.107 -1.253 2.826
C -0.282 0.877 -1.087